**Isomers (calculated, isolated molecules, 298.15 K)**

C10H20N4 (±0.2 kcal/mol)

isomer,ΔH relative to the lowest isomer listed (kcal/mol)
C=CN1C[C@@H]2C[C@@H](CN)CCN[C@@H]2N1,2.4
C=CN1C[C@@H]2C[C@@H](CN)CCN[C@H]2N1,1.7
C=CN1C[C@@H]2C[C@H](CN)CCN[C@H]2N1,0.9
C=CN1C[C@@H]2C[C@H](CN)CCN[C@@H]2N1,0.0

C8H9NOS (±0.5 kcal/mol)

isomer,ΔH relative to the lowest isomer listed (kcal/mol)
C=C[C@@H](Cc1cccs1)N=O,65.8
CC#Cc1ccc([S@@](C)=O)[nH]1,50.7
CC(=O)c1nc(C2CC2)cs1,13.2
C=Cc1ccc(NC(C)=O)s1,0.0

C5H9NO2 (±0.18 kcal/mol)

isomer,ΔH relative to the lowest isomer listed (kcal/mol)
CC(=O)[C@@H](O)/C=C/N,0.7
CC(=O)[C@@H](O)/C=C\N,0.0

C7H14O (±0.4 kcal/mol)

isomer,ΔH relative to the lowest isomer listed (kcal/mol)
C=C[C@@H](C)CCOC,29.2
C=CC(C)(C)COC,27.7
C=CCC[C@@H](C)OC,27.7
CC(C)(CO)C1CC1,24.2
C[C@@H](O)CCC1CC1,23.8
C=CC(C)(C)CCO,19.6
CC(C)(O)CC1CC1,19.5
C=CCC(C)(C)CO,17.6
CC[C@@H](C)CCC=O,7.6
CCC(C)(C)CC=O,6.2
CCCC(C)(C)C=O,4.9
CC[C@@H](C)CC(C)=O,0.0

C10H19NO (±0.5 kcal/mol)

isomer,ΔH relative to the lowest isomer listed (kcal/mol)
CC[C@@H]1C[C@@H](N(C)C)CCC1=O,21.5
CC(C)(C)[C@@H]1C[C@@H](N)CCC1=O,8.1
CC[C@@H]1CCN(C(C)C)C(=O)C1,0.0

C6H9BrN2O2S (±0.2 kcal/mol)

isomer,ΔH relative to the lowest isomer listed (kcal/mol)
CO[C@@]12S[C@@H]1N[C@@H](Br)N2C(C)=O,0.1
CO[C@@]12S[C@@H]1N[C@H](Br)N2C(C)=O,0.0

C4H9NO (±0.16 kcal/mol)

isomer,ΔH relative to the lowest isomer listed (kcal/mol)
NC[C@@H]1C[C@H]1O,1.8
NC[C@@H]1C[C@@H]1O,0.0

C9H9FO2 (±0.5 kcal/mol)

isomer,ΔH relative to the lowest isomer listed (kcal/mol)
C=CCOc1ccc(O)c(F)c1,29.4
COCC(=O)c1cccc(F)c1,19.3
O=C(CCF)Oc1ccccc1,0.0